# Computed enthalpies of isomers (isolated molecules, 298.15 K)

## C10H15FNP (±0.02 eV)

isomer,enthalpy above the lowest of these (eV)
CN(C)c1cc(F)ccc1P(C)C,0.744
CP(C)C[C@H](N)c1ccc(F)cc1,0.232
Cc1ncc(CF)cc1CP(C)C,0.216
CP(C)[C@H](F)Cc1ccc(N)cc1,0.118
CP(C)C[C@H](F)c1ccc(N)cc1,0.000

## C9H15NO (±0.009 eV)

isomer,enthalpy above the lowest of these (eV)
CC(=O)C/C=C/[C@H]1C[C@@H]1CN,0.052
CC(=O)C/C=C/[C@H]1C[C@H]1CN,0.033
CC(=O)C/C=C\[C@H]1C[C@H]1CN,0.028
CC(=O)C/C=C\[C@H]1C[C@@H]1CN,0.000

## C7H8F2O (±0.02 eV)

isomer,enthalpy above the lowest of these (eV)
C#CCC/C(O)=C/C(F)F,1.161
CC(=O)CC=C=CC(F)F,0.671
C=C(C)CC(=C=O)C(F)F,0.405
C=C(C)C(=C=O)CC(F)F,0.172
C=C/C=C/C(=O)CC(F)F,0.000

## C12H22N2O3S2 (±0.013 eV)

isomer,enthalpy above the lowest of these (eV)
CS(=O)(=O)[C@H]1C[C@@H](CO[C@H]2CCS2)[C@H]2CCN[C@@H]2N1,0.226
CS(=O)(=O)[C@H]1C[C@H](CO[C@H]2CCS2)[C@@H]2CCN[C@H]2N1,0.142
CS(=O)(=O)[C@H]1C[C@H](CO[C@@H]2CCS2)[C@@H]2CCN[C@H]2N1,0.082
CS(=O)(=O)[C@H]1C[C@H](CO[C@@H]2CCS2)[C@@H]2CCN[C@@H]2N1,0.000